Electron affinities of radicals, calculated (gas phase, 298.15 K, ±0.5 kcal/mol)

radical: anion, electron affinity (kcal/mol)
[NH]Cc1cnc(O)cn1: [NH-]Cc1cnc(O)cn1, 28.0
NCc1cnc([O])cn1: NCc1cnc([O-])cn1, 68.2
CN=CCC[O]: CN=CCC[O-], 48.6
[NH]c1c[nH]c(C=O)n1: [NH-]c1c[nH]c(C=O)n1, 39.3
NC1=C[N]C(C=O)=N1: Nc1c[n-]c(C=O)n1, 61.5
COC(=O)[CH]NC(=O)CC(F)(F)F: COC(=O)[CH-]NC(=O)CC(F)(F)F, 46.8
COC(=O)C[N]C(=O)CC(F)(F)F: COC(=O)C[N-]C(=O)CC(F)(F)F, 77.8
COC(=O)CNC(=O)[CH]C(F)(F)F: COC(=O)CNC(=O)[CH-]C(F)(F)F, 60.2